**Bond strengths of CCC(=C=O)c1cccs1, computed (gas phase, 298.15 K, machine-learned potential, ±2 kJ/mol)**

bond: radicals formed | bond dissociation enthalpy (kJ/mol)
C-C: [CH3] + [CH2]C(=C=O)c1cccs1 | 331.5
C-C: [CH2]C + O=C=[C]c1cccs1 | 327.6
C-C: CC[C]=C=O + [c]1cccs1 | 457.4
C-H: [CH2]CC(=C=O)c1cccs1 + [H] | 426.1
C-H: C[CH]C(=C=O)c1cccs1 + [H] | 379.0
C-H: CCC(=C=O)c1[c]ccs1 + [H] | 484.0
C-H: CCC(=C=O)c1c[c]cs1 + [H] | 482.7
C-H: CCC(=C=O)c1cc[c]s1 + [H] | 490.1